Isomers of C16H24N4O4, computed (isolated molecules, 298.15 K, ±1.4 kJ/mol)

isomer: enthalpy above the lowest of these (kJ/mol)
- CC(=O)N[C@@H]1[C@@H](C(C)(C)C)[C@H](NC(=O)c2cnc[nH]2)C[C@H]1C(=O)O: 0
- CC(=O)N[C@@H]1[C@@H](C(C)(C)C)[C@@H](NC(=O)c2cnc[nH]2)C[C@H]1C(=O)O: 5
- CC(=O)N[C@@H]1[C@@H](C(C)(C)C)[C@H](NC(=O)c2cnc[nH]2)C[C@@H]1C(=O)O: 13
- CC(=O)N[C@@H]1[C@H](C(C)(C)C)[C@@H](NC(=O)c2cnc[nH]2)C[C@H]1C(=O)O: 27